# Reaction energies (calculated, isolated molecules, 298.15 K, ±0.5 kcal/mol)

reaction: type | ΔH (kcal/mol)
- [C-]#[N+]COC + ClCl (chlorine) ⇌ [C-]#[N+]COCCl + Cl (hydrogen chloride): chlorination of a saturated carbon | -30.8
- [C-]#[N+]COC + ClCl (chlorine) ⇌ [C-]#[N+]C(Cl)OC + Cl (hydrogen chloride): chlorination of a saturated carbon | -28.1
- [C-]#[N+]COC(C)=O + ClCl (chlorine) ⇌ [C-]#[N+]C(Cl)OC(C)=O + Cl (hydrogen chloride): chlorination of a saturated carbon | -25.1
- [C-]#[N+]COC(C)=O ⇌ CC(=O)OCC#N: rearrangement of the isocyanide to the nitrile | -20.0